A relaxed molecule, calculated positions (Å). Atoms in the order of the SMILES, hydrogens last

# C=CCSCCC

Double bond: C1=C2

Positions:
C1 -1.62 -1.64 -1.04
C2 -0.34 -2.02 -1.16
C3 0.75 -1.11 -1.62
S4 1.96 -0.78 -0.31
C5 0.91 0.05 0.91
C6 0.45 1.44 0.50
C7 -0.39 2.09 1.59
H8 -2.37 -2.33 -0.68
H9 -1.93 -0.64 -1.31
H10 -0.04 -3.02 -0.87
H11 1.34 -1.58 -2.41
H12 0.35 -0.18 -2.00
H13 1.53 0.11 1.80
H14 0.06 -0.59 1.14
H15 1.32 2.06 0.27
H16 -0.14 1.37 -0.42
H17 0.18 2.19 2.51
H18 -0.73 3.08 1.29
H19 -1.28 1.49 1.81